# Geometry (calculated, isolated molecules, Å, at the energy minimum)

20
C6H9F3O2
C -0.14 0.68 -0.63
H -2.05 2.82 1.33
H 0.74 1.32 -0.70
H 2.14 -1.27 -1.73
C -1.00 1.08 0.57
O 1.20 -0.90 0.57
H -1.87 0.43 0.62
C 1.20 -2.10 1.15
C -1.44 2.54 0.47
H -0.57 3.20 0.44
F 0.03 -2.39 1.73
H -0.43 0.92 1.49
H -0.55 -1.43 -0.44
C 1.05 -1.15 -1.83
F 1.46 -3.09 0.29
H -2.02 2.71 -0.43
F 2.14 -2.11 2.09
C 0.31 -0.77 -0.56
H -0.71 0.79 -1.55
O 0.49 -1.28 -2.88
SMILES: CCC[C@@H](C=O)OC(F)(F)F